Relaxed molecules, computed positions (Å). Atoms in the order of the SMILES, hydrogens last

atom	x (Å)	y (Å)	z (Å)
C1	1.54	-0.62	-3.59
C2	1.50	-1.11	-2.35
C3	1.26	-0.32	-1.14
C4	1.95	-0.70	0.15
C5	0.48	-0.92	0.00
C6	-0.49	-0.08	0.76
C7	-1.52	0.60	0.10
C8	-2.44	1.36	0.81
C9	-2.33	1.45	2.19
Cl10	-3.48	2.39	3.08
C11	-1.32	0.79	2.87
C12	-0.40	0.03	2.15
H13	1.40	0.44	-3.78
H14	1.72	-1.26	-4.44
H15	1.65	-2.18	-2.20
H16	1.12	0.74	-1.30
H17	2.27	0.10	0.79
H18	2.60	-1.56	0.13
H19	0.16	-1.94	-0.16
H20	-1.59	0.53	-0.97
H21	-3.23	1.89	0.30
H22	-1.25	0.87	3.94
H23	0.40	-0.49	2.67

Bonds of each atom but hydrogen, with their lengths:
C1: C2 1.33, H13 1.09, H14 1.08
C2: C1 1.33, C3 1.46, H15 1.09
C3: C2 1.46, C4 1.51, C5 1.51, H16 1.08
C4: C3 1.51, C5 1.49, H17 1.07, H18 1.08
C5: C3 1.51, C4 1.49, C6 1.49, H19 1.08
C6: C5 1.49, C7 1.40, C12 1.40
C7: C6 1.40, C8 1.39, H20 1.07
C8: C7 1.39, C9 1.39, H21 1.08
C9: C8 1.39, Cl10 1.73, C11 1.38
Cl10: C9 1.73
C11: C9 1.38, C12 1.39, H22 1.08
C12: C6 1.40, C11 1.39, H23 1.09

Double bond: C1=C2
Aromatic bonds: C6:C7, C6:C12, C7:C8, C8:C9, C9:C11, C11:C12

SMILES: C=C[C@@H]1C[C@H]1c1ccc(Cl)cc1

---

atom	x (Å)	y (Å)	z (Å)
N1	-2.34	-0.31	3.51
C2	-1.78	0.12	2.59
C3	-1.11	0.67	1.46
C4	-0.41	-0.10	0.61
C5	0.28	0.44	-0.56
C6	0.32	-0.38	-1.84
C7	1.57	-0.17	-1.06
Br8	2.37	-1.63	-0.14
H9	-1.18	1.74	1.33
H10	-0.35	-1.16	0.78
H11	0.22	1.52	-0.68
H12	-0.13	-1.36	-1.79
H13	0.21	0.13	-2.78
H14	2.32	0.50	-1.44

Bonds of each atom but hydrogen, with their lengths:
N1: C2 1.16
C2: N1 1.16, C3 1.42
C3: C2 1.42, C4 1.34, H9 1.08
C4: C3 1.34, C5 1.46, H10 1.08
C5: C4 1.46, C6 1.52, C7 1.51, H11 1.09
C6: C5 1.52, C7 1.49, H12 1.08, H13 1.08
C7: C5 1.51, C6 1.49, Br8 1.90, H14 1.08
Br8: C7 1.90

Double bond: C3=C4
Triple bond: N1#C2

C3=C4 E: C2 and C5 on opposite sides

SMILES: N#C/C=C/[C@@H]1C[C@@H]1Br

---

atom	x (Å)	y (Å)	z (Å)
C1	2.22	0.76	-4.13
O2	0.98	1.20	-3.62
C3	0.55	0.63	-2.46
C4	-0.67	1.10	-1.97
C5	-1.19	0.58	-0.80
C6	-0.51	-0.41	-0.09
C7	-1.04	-0.95	1.20
N8	-2.50	-1.02	1.32
C9	-2.61	-0.29	2.47
O10	-3.52	-0.01	3.19
C11	-1.10	0.01	2.42
O12	-0.44	-0.41	3.60
C13	0.86	-0.08	3.68
F14	1.56	-0.56	2.65
F15	1.35	-0.58	4.79
F16	1.05	1.24	3.68
C17	0.70	-0.87	-0.59
C18	1.24	-0.36	-1.77
H19	2.18	-0.31	-4.38
H20	2.39	1.33	-5.04
H21	3.03	0.94	-3.43
H22	-1.19	1.87	-2.53
H23	-2.14	0.95	-0.43
H24	-0.55	-1.89	1.47
H25	-3.20	-1.53	0.79
H26	-0.86	1.05	2.18
H27	1.24	-1.64	-0.06
H28	2.18	-0.74	-2.13

Bonds of each atom but hydrogen, with their lengths:
C1: O2 1.41, H19 1.10, H20 1.09, H21 1.09
O2: C1 1.41, C3 1.36
C3: O2 1.36, C4 1.40, C18 1.39
C4: C3 1.40, C5 1.38, H22 1.08
C5: C4 1.38, C6 1.40, H23 1.08
C6: C5 1.40, C7 1.50, C17 1.39
C7: C6 1.50, N8 1.47, C11 1.55, H24 1.09
N8: C7 1.47, C9 1.37, H25 1.02
C9: N8 1.37, O10 1.19, C11 1.54
O10: C9 1.19
C11: C7 1.55, C9 1.54, O12 1.42, H26 1.09
O12: C11 1.42, C13 1.34
C13: O12 1.34, F14 1.33, F15 1.31, F16 1.33
F14: C13 1.33
F15: C13 1.31
F16: C13 1.33
C17: C6 1.39, C18 1.39, H27 1.08
C18: C3 1.39, C17 1.39, H28 1.08

Double bond: C9=O10
Aromatic bonds: C3:C4, C3:C18, C4:C5, C5:C6, C6:C17, C17:C18

SMILES: COc1ccc([C@@H]2NC(=O)[C@H]2OC(F)(F)F)cc1

---

atom	x (Å)	y (Å)	z (Å)
Br1	-0.58	3.02	0.81
C2	-0.17	1.29	0.26
C3	-0.66	0.13	0.78
C4	-0.14	-1.02	0.11
C5	0.73	-0.67	-0.88
Br6	1.65	-1.83	-2.01
S7	0.93	1.03	-1.03
H8	-1.37	0.09	1.59
H9	-0.39	-2.04	0.36

Bonds of each atom but hydrogen, with their lengths:
Br1: C2 1.86
C2: Br1 1.86, C3 1.36, S7 1.72
C3: C2 1.36, C4 1.43, H8 1.08
C4: C3 1.43, C5 1.36, H9 1.08
C5: C4 1.36, Br6 1.86, S7 1.72
Br6: C5 1.86
S7: C2 1.72, C5 1.72

Aromatic bonds: C2:C3, C2:S7, C3:C4, C4:C5, C5:S7

SMILES: Brc1ccc(Br)s1